Interaction energies (computed, isolated molecules, molecules kept rigid in the shapes that they have in contact, zero with the same shapes far apart, ±0.004 eV)

CN(C)CCF and chloromethane (CCl), C···Cl

distance (Å)  interaction energy (eV)
3.28          -0.093
3.48          -0.177
3.68          -0.197
3.88          -0.186
4.08          -0.164
4.38          -0.126
4.68          -0.094
5.18          -0.057
5.68          -0.035
6.68          -0.015
7.68          -0.008
9.68          -0.003

ethanolamine (NCCO) and acetylene (C#C), O···H

distance (Å)  interaction energy (eV)
1.74          -0.065
1.94          -0.164
2.14          -0.186
2.34          -0.175
2.54          -0.152
2.84          -0.115
3.14          -0.086
3.64          -0.052
4.14          -0.033
5.14          -0.015
6.14          -0.008
8.14          -0.003